## Geometry, computed (isolated molecules, Å, at the energy minimum)

18
C5H4N6O2S
N 0.1746 2.1535 2.3085
S 0.0506 1.9082 0.7220
O 1.2505 2.3653 0.1091
C -0.0687 -1.7740 -0.9479
H -0.1601 1.4019 -2.0948
O -1.2320 2.3619 0.3051
C -0.0627 -0.3880 -0.8429
H 0.1656 -2.6057 2.1695
N -0.1592 -2.3878 -2.1699
N 0.0126 -2.5894 0.1315
H 1.0514 1.8470 2.7037
C 0.0344 0.1322 0.4722
N -0.2398 -0.3018 -3.2090
N 0.1141 -0.6371 1.5211
C 0.0984 -1.9854 1.2869
H -0.6348 1.8547 2.8325
N -0.2394 -1.6757 -3.2356
C -0.1554 0.3203 -2.0621

Structure: NS(=O)(=O)c1ncnc2nnncc12

38
C12H17N3O4S2
C -2.0571 -0.5002 -1.1889
H -0.2852 0.6595 -1.4627
H 3.1600 1.0093 5.2669
H -1.3651 -1.4466 -5.0446
C 0.2417 -1.3783 -1.9990
O -0.3304 3.4334 1.8460
C 0.4471 0.3719 2.7431
C 0.0937 -0.6207 0.2212
C -1.2587 -1.0351 -4.0434
N 2.0627 3.9650 1.8270
C 1.2082 1.5432 2.7486
S 0.9272 2.8469 1.5376
H -2.3732 -1.5338 -1.0323
H 0.2281 -2.5658 -3.7589
C -0.5378 -0.3554 -1.1517
S -0.8670 0.0467 1.6105
H -1.2110 -2.7498 -2.7769
H 1.0682 -0.1370 0.2488
H 1.1432 -0.8881 -2.3797
O 1.2188 2.2855 0.2593
H 1.9670 4.3967 2.7351
C -2.6863 0.0365 -2.4701
C 0.2581 -2.1287 0.2159
O -2.5810 -0.8068 -3.5961
H -2.2510 1.0189 -2.6978
H 2.9996 3.6289 1.6566
C 0.7592 -0.5369 3.7531
C -0.4998 -2.0171 -3.1593
O 0.6773 -2.4232 -1.1060
H -0.6906 -2.6229 0.4496
N 2.1700 1.7750 3.6334
H 0.2057 -1.4648 3.8247
N 1.7178 -0.3262 4.6561
H -2.4802 0.0933 -0.3734
H 1.0197 -2.4828 0.9099
C 2.3766 0.8218 4.5457
H -3.7558 0.1699 -2.3191
H -0.7195 -0.0822 -4.1292

Structure: NS(=O)(=O)c1ncncc1S[C@H]1CO[C@H]2CCOCC[C@H]21

38
C12H17N3O4S2
H 0.2838 -3.7910 0.4158
O -1.7880 1.8488 0.6596
C 0.0134 -0.8978 0.9698
N 0.3361 -0.0127 -3.5870
H 0.7466 1.9374 -4.1063
C 0.1693 1.2996 -3.4513
H 0.4683 0.5637 4.0764
H -0.2441 -3.3805 -1.2292
C 2.3573 0.7801 1.4396
C 0.5768 0.5137 2.9941
C -1.2578 -0.2688 -1.8093
O 1.9704 0.3869 2.7468
H 1.6317 1.5031 1.0544
H -0.2643 -1.8500 -2.8801
C -0.8969 -1.9799 0.3563
C -0.2492 -0.6387 2.4444
C 2.4922 -0.3950 0.4732
O -3.7521 1.5419 -0.8541
C 1.4188 -1.4408 0.6901
C -1.3477 1.1233 -1.7847
H -0.0323 -1.5495 3.0102
H -2.7925 3.7271 -1.9121
H -1.4959 -2.4739 1.1230
H -1.4151 3.9205 -0.9762
S -2.4193 1.9748 -0.6136
C -0.3821 -0.7810 -2.7707
H 2.4113 -0.0246 -0.5519
H 0.2143 1.4553 2.5698
S -2.1944 -1.3190 -0.7427
H 1.7050 -2.1028 1.5176
N -0.6458 1.9124 -2.5923
O 1.2774 -2.2270 -0.4929
C 0.0914 -2.9669 -0.2821
H 3.3149 1.2918 1.5318
H 3.4712 -0.8624 0.5736
H -1.3042 -0.3956 2.5918
H -0.1178 0.0351 0.4204
N -2.3508 3.5423 -1.0223

Structure: NS(=O)(=O)c1ncncc1S[C@H]1CO[C@H]2CCOCC[C@@H]21